Isomers, computed (gas phase, 298.15 K):

C17H21N3O (±1.3 kJ/mol):

{"isomer": "c1ccc(CN[C@H]2NCC[C@@H](Cc3ccccn3)O2)cc1", "delta_h_relative_to_the_lowest_isomer_listed_kj_per_mol": 0}
{"isomer": "c1ccc(CN[C@H]2NCC[C@H](Cc3ccccn3)O2)cc1", "delta_h_relative_to_the_lowest_isomer_listed_kj_per_mol": 11}

C11H12N2O2 (±1 kJ/mol):

{"isomer": "NC(=O)/C=N/C(=O)CCc1ccccc1", "delta_h_relative_to_the_lowest_isomer_listed_kj_per_mol": 0}
{"isomer": "NC(=O)/C=N\\C(=O)CCc1ccccc1", "delta_h_relative_to_the_lowest_isomer_listed_kj_per_mol": 4}

C16H14N2OS (±1.3 kJ/mol):

{"isomer": "O[C@H](c1cncc2ncc3ccccc3c12)[C@H]1CCS1", "delta_h_relative_to_the_lowest_isomer_listed_kj_per_mol": 0}
{"isomer": "O[C@H](c1cncc2ncc3ccccc3c12)[C@@H]1CCS1", "delta_h_relative_to_the_lowest_isomer_listed_kj_per_mol": 1}

C15H15NO (±1.1 kJ/mol):

{"isomer": "CCOc1ccc(/C=C/c2ccncc2)cc1", "delta_h_relative_to_the_lowest_isomer_listed_kj_per_mol": 0}
{"isomer": "CCOc1ccc(/C=C\\c2ccncc2)cc1", "delta_h_relative_to_the_lowest_isomer_listed_kj_per_mol": 14}

C9H14N2S (±2 kJ/mol):

{"isomer": "Cc1cc(S)nc(C(C)(C)C)n1", "delta_h_relative_to_the_lowest_isomer_listed_kj_per_mol": 0}
{"isomer": "CSc1cc(C(C)C)cc(N)n1", "delta_h_relative_to_the_lowest_isomer_listed_kj_per_mol": 0}
{"isomer": "CCc1cc(C(C)C)nc(S)n1", "delta_h_relative_to_the_lowest_isomer_listed_kj_per_mol": 9}
{"isomer": "CSc1ccnc(C(C)(C)C)n1", "delta_h_relative_to_the_lowest_isomer_listed_kj_per_mol": 23}
{"isomer": "CCSc1ccnc(C(C)C)n1", "delta_h_relative_to_the_lowest_isomer_listed_kj_per_mol": 27}
{"isomer": "CSc1ncc(C(C)(C)C)cn1", "delta_h_relative_to_the_lowest_isomer_listed_kj_per_mol": 44}
{"isomer": "N#C[C@H]1CCN[C@H]2CSCC[C@H]12", "delta_h_relative_to_the_lowest_isomer_listed_kj_per_mol": 48}
{"isomer": "CSc1ccccc1[C@H](N)CN", "delta_h_relative_to_the_lowest_isomer_listed_kj_per_mol": 64}
{"isomer": "C[C@H]1SC[C@H]2CCCN(C#N)[C@@H]21", "delta_h_relative_to_the_lowest_isomer_listed_kj_per_mol": 79}
{"isomer": "CSCNc1cccc(CN)c1", "delta_h_relative_to_the_lowest_isomer_listed_kj_per_mol": 80}
{"isomer": "CN(C)[C@H]1Cc2sccc2CN1", "delta_h_relative_to_the_lowest_isomer_listed_kj_per_mol": 118}
{"isomer": "CN(/C=C/c1cccs1)CCN", "delta_h_relative_to_the_lowest_isomer_listed_kj_per_mol": 151}

C14H14FNS (±3 kJ/mol):

{"isomer": "Nc1ccc(CSCc2ccc(F)cc2)cc1", "delta_h_relative_to_the_lowest_isomer_listed_kj_per_mol": 0}
{"isomer": "CN(/C=C/c1cccs1)Cc1ccc(F)cc1", "delta_h_relative_to_the_lowest_isomer_listed_kj_per_mol": 109}

C19H33N3O2 (±1.4 kJ/mol):

{"isomer": "O=C[C@]12C[C@H]([C@@H](O)[C@H]3C[C@@H]4CCCC[C@H]4CCCN3)N[C@H]1CCN2", "delta_h_relative_to_the_lowest_isomer_listed_kj_per_mol": 0}
{"isomer": "O=C[C@]12C[C@@H]([C@H](O)[C@H]3C[C@H]4CCCC[C@@H]4CCCN3)N[C@H]1CCN2", "delta_h_relative_to_the_lowest_isomer_listed_kj_per_mol": 8}
{"isomer": "O=C[C@]12C[C@@H]([C@H](O)[C@@H]3C[C@@H]4CCCC[C@H]4CCCN3)N[C@H]1CCN2", "delta_h_relative_to_the_lowest_isomer_listed_kj_per_mol": 8}
{"isomer": "O=C[C@]12C[C@@H]([C@H](O)[C@@H]3C[C@@H]4CCCC[C@@H]4CCCN3)N[C@H]1CCN2", "delta_h_relative_to_the_lowest_isomer_listed_kj_per_mol": 11}

C18H21NO2 (±1.3 kJ/mol):

{"isomer": "C[C@H](c1cccc2ccccc12)[C@H]1CCC[C@@H]([N+](=O)[O-])C1", "delta_h_relative_to_the_lowest_isomer_listed_kj_per_mol": 0}
{"isomer": "C[C@H](c1cccc2ccccc12)[C@@H]1CCC[C@H]([N+](=O)[O-])C1", "delta_h_relative_to_the_lowest_isomer_listed_kj_per_mol": 0}
{"isomer": "C[C@H](c1cccc2ccccc12)[C@H]1CCC[C@H]([N+](=O)[O-])C1", "delta_h_relative_to_the_lowest_isomer_listed_kj_per_mol": 3}
{"isomer": "C[C@H](c1cccc2ccccc12)[C@@H]1CCC[C@@H]([N+](=O)[O-])C1", "delta_h_relative_to_the_lowest_isomer_listed_kj_per_mol": 7}